Tautomeric equilibria (calculated, isolated molecules, 298.15 K, ±2 kJ/mol)

| tautomer A | tautomer B | ΔH (A to B) (kJ/mol) | ΔG (A to B) (kJ/mol) |
| --- | --- | --- | --- |
| C=C(C)C(C=CO)C[Si](C)(C)C | C=C(C)C(CC=O)C[Si](C)(C)C | -31.0 | -33.0 |
| C=C(C)CC(C=CO)OC(F)(F)F | C=C(C)CC(CC=O)OC(F)(F)F | -36.1 | -35.9 |
| C=C(C)CC(C=CO)c1ccc(OC)cc1 | C=C(C)CC(CC=O)c1ccc(OC)cc1 | -38.9 | -38.0 |